Conformers of CC[C@@H](F)Cc1ccc(Cl)cc1, computed (gas phase, atoms numbered as in the SMILES, hydrogens last, ±0.1 kcal/mol)

conformer: shape | relative energy (kcal/mol)
- 1: C1-C2-C3-F4 61°; C2-C3-C5-C6 67°; C3-C5-C6-C7 75° | 0.00
- 2: C1-C2-C3-F4 59°; C2-C3-C5-C6 177°; C3-C5-C6-C7 81° | 0.24
- 3: C1-C2-C3-F4 175°; C2-C3-C5-C6 -50°; C3-C5-C6-C7 113° | 0.39
- 4: C1-C2-C3-F4 -61°; C2-C3-C5-C6 65°; C3-C5-C6-C7 -105° | 0.49
- 5: C1-C2-C3-F4 168°; C2-C3-C5-C6 175°; C3-C5-C6-C7 77° | 0.78